Molecules in contact, calculated (gas phase, best geometry found, against the relaxed molecules far apart, from a machine-learned potential, ±0.4 kJ/mol)

| pair | binding energy (kJ/mol) | closest contact |
| --- | --- | --- |
| CSCP(C)C with trimethylamine (CN(C)C) | 18 | H···N 2.49 Å |
| O=C(Cl)CF with acetonitrile (CC#N) | 26 | H···N 2.56 Å |
| N-methylacetamide (CNC(C)=O) with hydroxylamine (NO) | 45 | O···H 1.77 Å |

13
O=C(Cl)CF and CC#N, binding energy 26 kJ/mol
O -1.24 1.32 -0.07
C -0.96 0.93 -1.15
Cl -2.18 0.58 -2.39
C 0.42 0.64 -1.68
F 1.35 0.92 -0.72
H 0.60 1.25 -2.56
H 0.47 -0.42 -1.94
C 0.34 -0.61 2.17
C 0.10 -1.40 0.97
N -0.08 -2.00 -0.00
H 1.38 -0.67 2.45
H 0.08 0.43 1.96
H -0.28 -0.98 2.98

17
CNC(C)=O and NO, binding energy 45 kJ/mol
C -0.07 1.92 0.06
N -0.08 0.47 0.06
C 0.88 -0.32 -0.44
C 2.09 0.37 -1.03
O 0.79 -1.55 -0.42
H -0.13 2.33 -0.95
H -0.92 2.27 0.62
H 0.83 2.31 0.53
H -0.89 -0.02 0.44
H 1.80 1.08 -1.79
H 2.74 -0.39 -1.45
H 2.63 0.91 -0.25
N -2.16 -1.43 1.04
O -1.47 -2.63 0.70
H -3.06 -1.51 0.58
H -2.35 -1.51 2.03
H -0.64 -2.31 0.29